**(AgI)8 clusters by shape (from a machine-learned potential, ±0.017 eV), calculated**

| shape | neighbours per atom | length × width × height (Å) | energy above the lowest (eV) |
| --- | --- | --- | --- |
| block of 2 × 2 × 4 atoms | 3.5 | 7.7 × 4.3 × 4.3 | 0.47 |
| stack of 2 rings of 8 atoms | 3.0 | 6.8 × 6.7 × 3.7 | 0.26 |
| hollow cage | 3.0 | 7.6 × 4.6 × 4.6 | 0.00 |

Lowest (Å):
Ag (1.71, -1.14, 0.39); I (3.24, 0.01, -1.47); Ag (-1.44, 3.02, 0.92); I (-0.82, -2.03, -1.28); Ag (-1.72, 2.16, 3.72); I (0.90, -1.62, 2.92); Ag (-1.11, -0.71, 1.12); I (-0.00, 2.19, 5.77); I (3.03, 2.86, 2.47); Ag (1.22, 0.99, 3.59); I (-1.67, 5.12, 2.71); Ag (0.62, 3.85, 3.19); I (-3.16, 0.94, 1.79); Ag (2.08, 1.98, 0.09); I (-0.04, 3.14, -1.40); Ag (0.14, 0.45, -1.53)

* * *

**(CdS)4 clusters by shape (±1.7 kJ/mol)**

shape,neighbours per atom,length × width × height (Å),energy above the lowest (kJ/mol)
flat ring,2.0,4.8 × 4.7 × 0.1,0
cube,3.0,2.9 × 2.9 × 2.8,73

Lowest (Å):
Cd (2.37, 0.07, 0.03); S (2.25, 2.39, 0.01); Cd (-0.08, 2.36, 0.03); S (-2.40, 2.24, 0.06); Cd (-2.37, -0.09, 0.01); S (-2.25, -2.41, -0.04); Cd (0.08, -2.38, 0.00); S (2.40, -2.26, 0.04)

* * *

**(LiBr)16 clusters by shape (machine-learned potential, ±1.7 kJ/mol)**

| shape | neighbours per atom | length × width × height (Å) | energy above the lowest of the shapes tried (kJ/mol) |
| --- | --- | --- | --- |
| stack of 4 rings of 8 atoms | 3.5 | 7.9 × 6.5 × 6.5 | 90 |
| block of 2 × 4 × 4 atoms | 4.0 | 8.0 × 8.0 × 3.0 | 0 |
| hollow cage | 3.0 | 8.6 × 7.9 × 7.9 | 48 |

Lowest (Å):
Li 0.257 0.171 0.166
Br -0.226 -0.208 2.549
Li 0.177 0.011 5.131
Br -0.119 -0.087 7.650
Br -0.223 2.555 -0.209
Li 0.061 2.446 2.446
Br -0.196 2.521 5.052
Li 0.191 2.432 7.559
Li 0.177 5.135 0.021
Br -0.195 5.049 2.530
Li 0.080 5.124 5.134
Br -0.188 5.017 7.790
Br -0.124 7.653 -0.070
Li 0.189 7.556 2.448
Br -0.193 7.779 5.033
Li 0.304 7.398 7.412
Br 2.632 -0.085 -0.088
Li 2.333 0.009 2.432
Br 2.734 -0.222 5.012
Li 2.257 0.155 7.396
Li 2.336 2.435 0.011
Br 2.720 2.515 2.517
Li 2.461 2.435 5.122
Br 2.752 2.534 7.775
Br 2.735 5.019 -0.213
Li 2.463 5.121 2.442
Br 2.738 5.038 5.044
Li 2.370 5.120 7.554
Li 2.253 7.402 0.169
Br 2.749 7.776 2.549
Li 2.366 7.547 5.131
Br 2.683 7.637 7.647

* * *

**(RbCl)6 clusters by shape (±0.017 eV)**

shape,neighbours per atom,length × width × height (Å),energy above the lowest (eV)
flat ring,2.0,11.3 × 11.2 × 0.1,2.46
six-sided drum,3.0,6.2 × 5.4 × 3.1,0.30
block of 2 × 2 × 3 atoms,3.3,6.3 × 3.3 × 3.2,0.00
flat sheet,2.7,15.4 × 3.2 × 0.1,1.38

Lowest (Å):
Cl 1.138 0.624 -4.008
Cl -2.597 -1.695 -3.354
Cl -2.829 2.271 -5.163
Cl 1.892 4.230 -1.514
Rb 0.558 2.861 0.895
Rb 3.410 1.627 -2.126
Rb -1.267 -0.310 -5.756
Cl 2.113 0.274 0.310
Rb -0.242 -0.805 -1.470
Rb -0.474 3.340 -3.380
Rb -4.120 0.903 -2.732
Cl -1.851 1.911 -0.844

* * *

**(RbF)20 clusters by shape (±0.017 eV)**

shape	neighbours per atom	length × width × height (Å)	energy above the lowest of the shapes tried (eV)
hollow cage	3.0	11.8 × 10.8 × 6.7	3.61
block of 2 × 4 × 5 atoms	4.1	10.9 × 8.3 × 2.9	0.00
stack of 5 rings of 8 atoms	3.6	10.8 × 6.6 × 6.6	1.70
stack of 4 rings of 10 atoms	3.5	8.7 × 8.4 × 8.2	2.36

Lowest (Å):
Rb (0.05, 0.24, 0.31); F (0.12, 0.18, 2.94); Rb (0.03, 0.11, 5.65); F (0.13, 0.17, 8.36); Rb (0.07, 0.22, 10.99); F (0.12, 2.86, 0.24); Rb (0.01, 2.90, 2.95); F (0.11, 2.83, 5.65); Rb (-0.00, 2.89, 8.36); F (0.14, 2.84, 11.06); Rb (-0.01, 5.57, 0.19); F (0.08, 5.63, 2.92); Rb (-0.02, 5.59, 5.66); F (0.09, 5.62, 8.40); Rb (0.01, 5.55, 11.13); F (0.23, 8.19, 0.35); Rb (0.01, 8.36, 2.97); F (0.16, 8.28, 5.66); Rb (0.01, 8.35, 8.35); F (0.24, 8.17, 10.96); F (2.59, 0.30, 0.34); Rb (2.84, 0.12, 2.95); F (2.69, 0.18, 5.64); Rb (2.84, 0.11, 8.33); F (2.61, 0.28, 10.95); Rb (2.83, 2.91, 0.17); F (2.77, 2.84, 2.90); Rb (2.88, 2.88, 5.65); F (2.76, 2.84, 8.39); Rb (2.84, 2.90, 11.12); F (2.69, 5.62, 0.24); Rb (2.84, 5.58, 2.94); F (2.74, 5.63, 5.65); Rb (2.85, 5.57, 8.36); F (2.72, 5.61, 11.06); Rb (2.77, 8.24, 0.31); F (2.72, 8.30, 2.94); Rb (2.82, 8.35, 5.65); F (2.72, 8.29, 8.36); Rb (2.78, 8.23, 10.99)

* * *

**CdO clusters by size (errors not measured)**

units  neighbours per atom  mean bond (Å)  binding energy per unit, from single units (kJ/mol)
2      2.0                  2.09           162
3      2.0                  2.02           270
4      2.0                  1.99           311
5      2.0                  1.97           324
6      3.0                  2.16           332
8      3.0                  2.15           353